Computed enthalpies of isomers of C10H22N2 (gas phase, 298.15 K, ±0.9 kJ/mol)

isomer: ΔH relative to the lowest isomer listed (kJ/mol)
CC(C)[C@@H]1CC[C@]1(NN)C(C)C: 3.5
CC(C)[C@@H]1CC[C@@]1(NN)C(C)C: 0.0